# Conformers (computed, gas phase, atoms numbered as in the SMILES, hydrogens last, machine-learned potential, ±0.4 kJ/mol)

## CC(=O)C[P@](C)C[P@](C)[C@@H]1CCC[C@H]1OC(F)(F)F

conformer: shape | relative energy (kJ/mol)
1: C1-C2-C4-P5 -86°; C2-C4-P5-C6 -77°; C4-P5-C7-P8 -172°; P5-C7-P8-C9 176°; C7-P8-C10-C11 169° | 0.0
2: C1-C2-C4-P5 -88°; C2-C4-P5-C6 -78°; C4-P5-C7-P8 -77°; P5-C7-P8-C9 -75°; C7-P8-C10-C11 -72° | 1.2
3: C1-C2-C4-P5 86°; C2-C4-P5-C6 176°; C4-P5-C7-P8 177°; P5-C7-P8-C9 -93°; C7-P8-C10-C11 -65° | 1.3
4: C1-C2-C4-P5 -85°; C2-C4-P5-C6 -75°; C4-P5-C7-P8 178°; P5-C7-P8-C9 -87°; C7-P8-C10-C11 -64° | 3.3
5: C1-C2-C4-P5 -86°; C2-C4-P5-C6 -74°; C4-P5-C7-P8 176°; P5-C7-P8-C9 -161°; C7-P8-C10-C11 -64° | 4.7

## CC(=O)C[P@](C)C[P@@](C)[C@H]1CCC[C@@H]1OC(F)(F)F

1: C1-C2-C4-P5 85°; C2-C4-P5-C6 176°; C4-P5-C7-P8 179°; P5-C7-P8-C9 77°; C7-P8-C10-C11 75° | 0.0
2: C1-C2-C4-P5 -86°; C2-C4-P5-C6 -75°; C4-P5-C7-P8 -164°; P5-C7-P8-C9 -49°; C7-P8-C10-C11 61° | 2.6
3: C1-C2-C4-P5 -86°; C2-C4-P5-C6 -74°; C4-P5-C7-P8 -166°; P5-C7-P8-C9 -46°; C7-P8-C10-C11 63° | 2.9
4: C1-C2-C4-P5 -85°; C2-C4-P5-C6 -75°; C4-P5-C7-P8 176°; P5-C7-P8-C9 76°; C7-P8-C10-C11 73° | 3.5
5: C1-C2-C4-P5 -84°; C2-C4-P5-C6 -73°; C4-P5-C7-P8 179°; P5-C7-P8-C9 79°; C7-P8-C10-C11 -168° | 4.0